# Effects of one substituent, calculated (gas phase, 298.15 K, ±0.02 eV)

## Bond dissociation enthalpy

substituent	molecule	product	bond dissociation enthalpy (eV)
vinyl	C=CCC(O)C[N+](=O)[O-]	C=C[CH]C(O)C[N+](=O)[O-] + [H]	3.766
methylthio	CSCC(O)C[N+](=O)[O-]	CS[CH]C(O)C[N+](=O)[O-] + [H]	4.071
mercapto	O=[N+]([O-])CC(O)CS	O=[N+]([O-])CC(O)[CH]S + [H]	4.085
methoxycarbonyl	COC(=O)CC(O)C[N+](=O)[O-]	COC(=O)[CH]C(O)C[N+](=O)[O-] + [H]	4.172
carbamoyl	NC(=O)CC(O)C[N+](=O)[O-]	NC(=O)[CH]C(O)C[N+](=O)[O-] + [H]	4.244
cyclopropyl	O=[N+]([O-])CC(O)CC1CC1	O=[N+]([O-])CC(O)[CH]C1CC1 + [H]	4.264
nitro	O=[N+]([O-])CC(O)C[N+](=O)[O-]	O=[N+]([O-])[CH]C(O)C[N+](=O)[O-] + [H]	4.308
fluoro	O=[N+]([O-])CC(O)CF	O=[N+]([O-])CC(O)[CH]F + [H]	4.387

substituent	molecule	product	bond dissociation enthalpy (eV)
fluoro	CC(=O)OCCc1cccc(F)c1	[CH2]OC(C)=O + [CH2]c1cccc(F)c1	3.373
ethyl	CCc1cccc(CCOC(C)=O)c1	[CH2]c1cccc(CC)c1 + [CH2]OC(C)=O	3.378
bromo	CC(=O)OCCc1cccc(Br)c1	[CH2]OC(C)=O + [CH2]c1cccc(Br)c1	3.379
hydroxy	CC(=O)OCCc1cccc(O)c1	[CH2]OC(C)=O + [CH2]c1cccc(O)c1	3.383
methylthio	CSc1cccc(CCOC(C)=O)c1	[CH2]c1cccc(SC)c1 + [CH2]OC(C)=O	3.383
amino	CC(=O)OCCc1cccc(N)c1	[CH2]OC(C)=O + [CH2]c1cccc(N)c1	3.386
acetoxy	CC(=O)OCCc1cccc(OC(C)=O)c1	[CH2]OC(C)=O + [CH2]c1cccc(OC(C)=O)c1	3.387
carboxy	CC(=O)OCCc1cccc(C(=O)O)c1	[CH2]OC(C)=O + [CH2]c1cccc(C(=O)O)c1	3.407

## Deprotonation enthalpy

substituent	molecule	product	deprotonation enthalpy (eV)
nitro	O=[N+]([O-])CNCS	O=[N+]([O-])[CH-]NCS	15.230
formyl	O=CCNCS	O=C[CH-]NCS	15.455
carboxy	O=C(O)CNCS	O=C(O)[CH-]NCS	15.617
acetyl	CC(=O)CNCS	CC(=O)[CH-]NCS	15.634
methylsulfonyl	CS(=O)(=O)CNCS	CS(=O)(=O)[CH-]NCS	15.717
methoxycarbonyl	COC(=O)CNCS	COC(=O)[CH-]NCS	15.726
cyano	N#CCNCS	N#C[CH-]NCS	15.880
carbamoyl	NC(=O)CNCS	NC(=O)[CH-]NCS	16.088